Bond dissociation enthalpies of [N-]=[N+]=NCc1ccc(Cl)cc1, computed (gas phase, 298.15 K, from a machine-learned potential, ±2 kJ/mol):

bond	radicals formed	bond dissociation enthalpy (kJ/mol)
C-H	[N-]=[N+]=NCc1c[c]c(Cl)cc1 + [H] (hydrogen atom)	479
C-H	[N-]=[N+]=NCc1[c]cc(Cl)cc1 + [H] (hydrogen atom)	474
C-Cl	[N-]=[N+]=NCc1cc[c]cc1 + [Cl] (chlorine atom)	405
C-C	[CH2]N=[N+]=[N-] + Clc1cc[c]cc1	395
C-H	[N-]=[N+]=N[CH]c1ccc(Cl)cc1 + [H] (hydrogen atom)	337
C-N	[N]=[N+]=[N-] + [CH2]c1ccc(Cl)cc1	247